**Reaction enthalpies from bond strengths, computed (isolated molecules, 298.15 K, bond dissociation enthalpies in kcal/mol, ±0.5 kcal/mol)**

O=C(O)C(CO)CO + ClCl (chlorine) -> OCCl + O=C(O)C(Cl)CO: ΔH -17.9 kcal/mol
  broken: C-C in O=C(O)C(CO)CO 83.7, Cl-Cl in ClCl (chlorine) 57.8
  formed: C-Cl in OCCl 83.2, C-Cl in O=C(O)C(Cl)CO 76.2